Bond dissociation enthalpy by substituent (computed, gas phase, 298.15 K, machine-learned potential, ±2 kJ/mol):

substituent      molecule                             product                                   bond dissociation enthalpy (kJ/mol)
formyl           O=CC(O)C(=O)OC[N+](=O)[O-]           O=[C]C(O)C=O + [O]C[N+](=O)[O-]           409
carboxy          O=C(O)C(O)C(=O)OC[N+](=O)[O-]        O=[C]C(O)C(=O)O + [O]C[N+](=O)[O-]        411
hydroxy          O=C(OC[N+](=O)[O-])C(O)O             O=[C]C(O)O + [O]C[N+](=O)[O-]             411
acetoxy          CC(=O)OC(O)C(=O)OC[N+](=O)[O-]       CC(=O)OC(O)[C]=O + [O]C[N+](=O)[O-]       411
nitro            O=C(OC[N+](=O)[O-])C(O)[N+](=O)[O-]  O=[C]C(O)[N+](=O)[O-] + [O]C[N+](=O)[O-]  412
acetyl           CC(=O)C(O)C(=O)OC[N+](=O)[O-]        CC(=O)C(O)[C]=O + [O]C[N+](=O)[O-]        412
carbamoyl        NC(=O)C(O)C(=O)OC[N+](=O)[O-]        NC(=O)C(O)[C]=O + [O]C[N+](=O)[O-]        413
mercapto         O=C(OC[N+](=O)[O-])C(O)S             O=[C]C(O)S + [O]C[N+](=O)[O-]             413
methoxycarbonyl  COC(=O)C(O)C(=O)OC[N+](=O)[O-]       COC(=O)C(O)[C]=O + [O]C[N+](=O)[O-]       413
ethynyl          C#CC(O)C(=O)OC[N+](=O)[O-]           C#CC(O)[C]=O + [O]C[N+](=O)[O-]           413
methylthio       CSC(O)C(=O)OC[N+](=O)[O-]            CSC(O)[C]=O + [O]C[N+](=O)[O-]            414
tert-butyl       CC(C)(C)C(O)C(=O)OC[N+](=O)[O-]      CC(C)(C)C(O)[C]=O + [O]C[N+](=O)[O-]      414
fluoro           O=C(OC[N+](=O)[O-])C(O)F             O=[C]C(O)F + [O]C[N+](=O)[O-]             414
trifluoromethyl  O=C(OC[N+](=O)[O-])C(O)C(F)(F)F      O=[C]C(O)C(F)(F)F + [O]C[N+](=O)[O-]      415
dimethylamino    CN(C)C(O)C(=O)OC[N+](=O)[O-]         CN(C)C(O)[C]=O + [O]C[N+](=O)[O-]         415
amino            NC(O)C(=O)OC[N+](=O)[O-]             NC(O)[C]=O + [O]C[N+](=O)[O-]             415
bromo            O=C(OC[N+](=O)[O-])C(O)Br            O=[C]C(O)Br + [O]C[N+](=O)[O-]            416
chloro           O=C(OC[N+](=O)[O-])C(O)Cl            O=[C]C(O)Cl + [O]C[N+](=O)[O-]            416
H                O=C(CO)OC[N+](=O)[O-]                O=[C]CO + [O]C[N+](=O)[O-]                416
cyano            N#CC(O)C(=O)OC[N+](=O)[O-]           N#CC(O)[C]=O + [O]C[N+](=O)[O-]           416
methyl           CC(O)C(=O)OC[N+](=O)[O-]             CC(O)[C]=O + [O]C[N+](=O)[O-]             416
ethyl            CCC(O)C(=O)OC[N+](=O)[O-]            CCC(O)[C]=O + [O]C[N+](=O)[O-]            417
methoxy          COC(O)C(=O)OC[N+](=O)[O-]            COC(O)[C]=O + [O]C[N+](=O)[O-]            418
acetamido        CC(=O)NC(O)C(=O)OC[N+](=O)[O-]       CC(=O)NC(O)[C]=O + [O]C[N+](=O)[O-]       418
phenyl           O=C(OC[N+](=O)[O-])C(O)c1ccccc1      O=[C]C(O)c1ccccc1 + [O]C[N+](=O)[O-]      418
methylsulfonyl   CS(=O)(=O)C(O)C(=O)OC[N+](=O)[O-]    CS(=O)(=O)C(O)[C]=O + [O]C[N+](=O)[O-]    418
isopropyl        CC(C)C(O)C(=O)OC[N+](=O)[O-]         CC(C)C(O)[C]=O + [O]C[N+](=O)[O-]         419
benzyl           O=C(OC[N+](=O)[O-])C(O)Cc1ccccc1     O=[C]C(O)Cc1ccccc1 + [O]C[N+](=O)[O-]     419
cyclopropyl      O=C(OC[N+](=O)[O-])C(O)C1CC1         O=[C]C(O)C1CC1 + [O]C[N+](=O)[O-]         419
aminomethyl      NCC(O)C(=O)OC[N+](=O)[O-]            NCC(O)[C]=O + [O]C[N+](=O)[O-]            420
hydroxymethyl    O=C(OC[N+](=O)[O-])C(O)CO            O=[C]C(O)CO + [O]C[N+](=O)[O-]            420

substituent       molecule                    product                             bond dissociation enthalpy (kJ/mol)
2-furyl           O=C(Cc1ccco1)CC(O)CCl       O=C(C[C](O)CCl)Cc1ccco1 + [H]       383
H                 CC(=O)CC(O)CCl              CC(=O)C[C](O)CCl + [H]              383
trifluoromethoxy  O=C(COC(F)(F)F)CC(O)CCl     O=C(COC(F)(F)F)C[C](O)CCl + [H]     384
trifluoromethyl   O=C(CC(O)CCl)CC(F)(F)F      O=C(C[C](O)CCl)CC(F)(F)F + [H]      385
nitro             O=C(CC(O)CCl)C[N+](=O)[O-]  O=C(C[C](O)CCl)C[N+](=O)[O-] + [H]  390
trimethylsilyl    C[Si](C)(C)CC(=O)CC(O)CCl   C[Si](C)(C)CC(=O)C[C](O)CCl + [H]   392
benzyl            O=C(CCc1ccccc1)CC(O)CCl     O=C(CCc1ccccc1)C[C](O)CCl + [H]     395

substituent      molecule                         product                              bond dissociation enthalpy (kJ/mol)
formyl           NC(C=O)C(=O)NCc1ccccc1           N[CH]C=O + O=[C]NCc1ccccc1           278
vinyl            C=CC(N)C(=O)NCc1ccccc1           C=C[CH]N + O=[C]NCc1ccccc1           283
ethynyl          C#CC(N)C(=O)NCc1ccccc1           C#C[CH]N + O=[C]NCc1ccccc1           290
methoxycarbonyl  COC(=O)C(N)C(=O)NCc1ccccc1       COC(=O)[CH]N + O=[C]NCc1ccccc1       291
cyano            N#CC(N)C(=O)NCc1ccccc1           N#C[CH]N + O=[C]NCc1ccccc1           295
phenyl           NC(C(=O)NCc1ccccc1)c1ccccc1      N[CH]c1ccccc1 + O=[C]NCc1ccccc1      297
nitro            NC(C(=O)NCc1ccccc1)[N+](=O)[O-]  N[CH][N+](=O)[O-] + O=[C]NCc1ccccc1  301
carboxy          NC(C(=O)O)C(=O)NCc1ccccc1        N[CH]C(=O)O + O=[C]NCc1ccccc1        306
carbamoyl        NC(=O)C(N)C(=O)NCc1ccccc1        N[CH]C(N)=O + O=[C]NCc1ccccc1        321
trifluoromethyl  NC(C(=O)NCc1ccccc1)C(F)(F)F      N[CH]C(F)(F)F + O=[C]NCc1ccccc1      330
mercapto         NC(S)C(=O)NCc1ccccc1             N[CH]S + O=[C]NCc1ccccc1             333
methylsulfonyl   CS(=O)(=O)C(N)C(=O)NCc1ccccc1    CS(=O)(=O)[CH]N + O=[C]NCc1ccccc1    336
methylthio       CSC(N)C(=O)NCc1ccccc1            CS[CH]N + O=[C]NCc1ccccc1            338
cyclopropyl      NC(C(=O)NCc1ccccc1)C1CC1         N[CH]C1CC1 + O=[C]NCc1ccccc1         339
H                NCC(=O)NCc1ccccc1                [CH2]N + O=[C]NCc1ccccc1             346
tert-butyl       CC(C)(C)C(N)C(=O)NCc1ccccc1      CC(C)(C)[CH]N + O=[C]NCc1ccccc1      347
methyl           CC(N)C(=O)NCc1ccccc1             C[CH]N + O=[C]NCc1ccccc1             348
aminomethyl      NCC(N)C(=O)NCc1ccccc1            N[CH]CN + O=[C]NCc1ccccc1            348
difluoromethyl   NC(C(=O)NCc1ccccc1)C(F)F         N[CH]C(F)F + O=[C]NCc1ccccc1         349
chloro           NC(Cl)C(=O)NCc1ccccc1            N[CH]Cl + O=[C]NCc1ccccc1            349
isopropyl        CC(C)C(N)C(=O)NCc1ccccc1         CC(C)[CH]N + O=[C]NCc1ccccc1         350
amino            NC(N)C(=O)NCc1ccccc1             N[CH]N + O=[C]NCc1ccccc1             351
ethyl            CCC(N)C(=O)NCc1ccccc1            CC[CH]N + O=[C]NCc1ccccc1            351
methoxy          COC(N)C(=O)NCc1ccccc1            CO[CH]N + O=[C]NCc1ccccc1            352
dimethylamino    CN(C)C(N)C(=O)NCc1ccccc1         CN(C)[CH]N + O=[C]NCc1ccccc1         352
acetoxy          CC(=O)OC(N)C(=O)NCc1ccccc1       CC(=O)O[CH]N + O=[C]NCc1ccccc1       356
hydroxymethyl    NC(CO)C(=O)NCc1ccccc1            N[CH]CO + O=[C]NCc1ccccc1            356
bromo            NC(Br)C(=O)NCc1ccccc1            N[CH]Br + O=[C]NCc1ccccc1            358
2-hydroxyethyl   NC(CCO)C(=O)NCc1ccccc1           N[CH]CCO + O=[C]NCc1ccccc1           358
fluoro           NC(F)C(=O)NCc1ccccc1             N[CH]F + O=[C]NCc1ccccc1             360
acetamido        CC(=O)NC(N)C(=O)NCc1ccccc1       CC(=O)N[CH]N + O=[C]NCc1ccccc1       364
hydroxy          NC(O)C(=O)NCc1ccccc1             N[CH]O + O=[C]NCc1ccccc1             368